Calculated electron affinities of radicals (gas phase, 298.15 K, ±0.5 kcal/mol)

radical: anion; electron affinity (kcal/mol)
[NH]Cc1cc(N)no1: [NH-]Cc1cc(N)no1; 28.6
[NH]Cc1cc(CO)on1: [NH-]Cc1cc(CO)on1; 29.6
[NH]Cc1ccno1: [NH-]Cc1ccno1; 29.8
[NH]Cc1cc(Br)on1: [NH-]Cc1cc(Br)on1; 32.2
N#Cc1cc(C[NH])on1: N#Cc1cc(C[NH-])on1; 39.8
[NH]c1cc(CN)on1: [NH-]c1cc(CN)on1; 46.0
[NH]c1cc(CO)on1: [NH-]c1cc(CO)on1; 48.8
[NH]c1cc(Br)on1: [NH-]c1cc(Br)on1; 53.3
Nc1cc(C[O])on1: Nc1cc(C[O-])on1; 55.7
NCc1cc(C[O])on1: NCc1cc(C[O-])on1; 58.1
[NH]C(=O)c1ccno1: [NH-]C(=O)c1ccno1; 78.9
[NH]C(=O)c1cc(F)on1: [NH-]C(=O)c1cc(F)on1; 80.0
N#Cc1cc([S])on1: N#Cc1cc([S-])on1; 80.1
N#Cc1cc([O])on1: N#Cc1cc([O-])on1; 80.2